## Computed bonds broken and formed (isolated molecules, 298.15 K, bond dissociation enthalpies in kcal/mol, ±0.6 kcal/mol)

C=CC(OCC=Cc1ccncc1)C(C)=O + hydrogen fluoride, F → C=CC(OCC=CF)C(C)=O + pyridine, c1ccncc1: ΔH 17.3 kcal/mol
  broken: C-C in C=CC(OCC=Cc1ccncc1)C(C)=O 117.2, F-H in hydrogen fluoride, F 136.3
  formed: C-F in C=CC(OCC=CF)C(C)=O 124.3, C-H in pyridine, c1ccncc1 111.9

CC(=O)c1cc2cccc(N)c2[nH]1 + hydrogen chloride, Cl → CC(=O)c1cc2ccc(Cl)c(N)c2[nH]1 + hydrogen, [H][H]: ΔH 13.6 kcal/mol
  broken: C-H in CC(=O)c1cc2cccc(N)c2[nH]1 113.5, Cl-H in hydrogen chloride, Cl 103.0
  formed: C-Cl in CC(=O)c1cc2ccc(Cl)c(N)c2[nH]1 98.8, H-H in hydrogen, [H][H] 104.1

NC(=S)Nc1ccc(Cl)cc1 + methane, C → Cc1ccc(NC(N)=S)cc1 + hydrogen chloride, Cl: ΔH -5.5 kcal/mol
  broken: C-Cl in NC(=S)Nc1ccc(Cl)cc1 96.8, C-H in methane, C 104.7
  formed: C-C in Cc1ccc(NC(N)=S)cc1 104.0, Cl-H in hydrogen chloride, Cl 103.0

C=CC(OCC=Cc1ccc(N)cc1)P(C)C + water, O → Nc1ccc(O)cc1 + C=CCOC(C=C)P(C)C: ΔH 14.7 kcal/mol
  broken: C-C in C=CC(OCC=Cc1ccc(N)cc1)P(C)C 118.5, O-H in water, O 118.6
  formed: C-O in Nc1ccc(O)cc1 110.5, C-H in C=CCOC(C=C)P(C)C 111.9